Bond strengths of C=CCC=NCC(C)(C)C, calculated (gas phase, 298.15 K, from a machine-learned potential, ±2 kJ/mol)

bond  radicals formed                               bond dissociation enthalpy (kJ/mol)
C-C   [CH]=C (vinyl radical) + [CH2]C=NCC(C)(C)C    373
C-C   [CH2]C=C (allyl radical) + [CH]=NCC(C)(C)C    315
C-N   C=CCC=[N] + [CH2]C(C)(C)C                     321
C-C   [CH2]N=CCC=C + C[C](C)C (tert-butyl radical)  320
C-C   C=CCC=NC[C](C)C + [CH3] (methyl radical)      371
C-H   [CH]=CCC=NCC(C)(C)C + [H] (hydrogen atom)     465
C-H   C=[C]CC=NCC(C)(C)C + [H] (hydrogen atom)      454
C-H   C=C[CH]C=NCC(C)(C)C + [H] (hydrogen atom)     324
C-H   C=CC[C]=NCC(C)(C)C + [H] (hydrogen atom)      407
C-H   C=CCC=N[CH]C(C)(C)C + [H] (hydrogen atom)     366
C-H   [CH2]C(C)(C)CN=CCC=C + [H] (hydrogen atom)    429